# Reaction enthalpies from bond strengths, computed (gas phase, 298.15 K, bond dissociation enthalpies in kJ/mol, ±3 kJ/mol)

CC(=O)Nc1c(P(C)C)cccc1C(F)(F)F + chlorine (ClCl) → CC(=O)Nc1c(P(C)C)ccc(Cl)c1C(F)(F)F + hydrogen chloride (Cl)
Broken: C-H in CC(=O)Nc1c(P(C)C)cccc1C(F)(F)F 477.1, Cl-Cl in chlorine (ClCl) 242.0
Formed: C-Cl in CC(=O)Nc1c(P(C)C)ccc(Cl)c1C(F)(F)F 378.6, H-Cl in hydrogen chloride (Cl) 431.1
ΔH = 719.1 - 809.7 = -90.6 kJ/mol